Enthalpies of isomers of C17H21FN2O4, calculated (gas phase, 298.15 K, machine-learned potential, ±0.3 kcal/mol):

isomer: ΔH relative to the lowest isomer listed (kcal/mol)
- O=C(O)OC[C@@H]1CC[C@@]2(C#CC3CN(C#CF)C3)CCN[C@H]2CO1: 0.0
- O=C(O)OC[C@@H]1CC[C@]2(C#CC3CN(C#CF)C3)CCN[C@@H]2CO1: 3.8
- O=C(O)OC[C@@H]1CC[C@]2(C#CC3CN(C#CF)C3)CCN[C@H]2CO1: 4.5
- O=C(O)OC[C@@H]1CC[C@@]2(C#CC3CN(C#CF)C3)CCN[C@@H]2CO1: 5.7